**Calculated isomers (gas phase, 298.15 K)**

C16H16N4O2 (±0.014 eV):

{"isomer": "C#C[C@H]1CCOCC[C@@H]1C(=O)Nc1cnnc2ncccc12", "enthalpy_above_the_lowest_of_these_ev": 0.029}
{"isomer": "C#C[C@H]1CCOCC[C@H]1C(=O)Nc1cnnc2ncccc12", "enthalpy_above_the_lowest_of_these_ev": 0.000}

C8H13NO3 (±0.01 eV):

{"isomer": "CC(C)COC(=O)/C=C\\C(N)=O", "enthalpy_above_the_lowest_of_these_ev": 0.072}
{"isomer": "CC(C)COC(=O)/C=C/C(N)=O", "enthalpy_above_the_lowest_of_these_ev": 0.000}

C4H5ClO3S (±0.018 eV):

{"isomer": "C[S@](=O)C(=O)C(=O)CCl", "enthalpy_above_the_lowest_of_these_ev": 2.062}
{"isomer": "CS(=O)(=O)C(=C=O)CCl", "enthalpy_above_the_lowest_of_these_ev": 1.676}
{"isomer": "C[S@](=O)C(=O)CC(=O)Cl", "enthalpy_above_the_lowest_of_these_ev": 1.381}
{"isomer": "O=C(O)CC(=S)OCCl", "enthalpy_above_the_lowest_of_these_ev": 0.494}
{"isomer": "O=C(CS)OC(=O)CCl", "enthalpy_above_the_lowest_of_these_ev": 0.349}
{"isomer": "O=C(O)CSC(=O)CCl", "enthalpy_above_the_lowest_of_these_ev": 0.041}
{"isomer": "O=C(O)CC(=O)SCCl", "enthalpy_above_the_lowest_of_these_ev": 0.000}

C7H9NO (±0.008 eV):

{"isomer": "C=C/C=C(/O)CCC#N", "enthalpy_above_the_lowest_of_these_ev": 0.028}
{"isomer": "C=C/C=C(\\O)CCC#N", "enthalpy_above_the_lowest_of_these_ev": 0.000}

C9H14ClN3OS (±0.011 eV):

{"isomer": "OCC[C@@H]1[C@H](Sc2cnn[nH]2)CC[C@H]1Cl", "enthalpy_above_the_lowest_of_these_ev": 0.270}
{"isomer": "OCC[C@H]1[C@H](Cl)CC[C@@H]1Sc1cnn[nH]1", "enthalpy_above_the_lowest_of_these_ev": 0.163}
{"isomer": "OCC[C@H]1[C@@H](Cl)CC[C@H]1Sc1cnn[nH]1", "enthalpy_above_the_lowest_of_these_ev": 0.121}
{"isomer": "OCC[C@H]1[C@H](Sc2cnn[nH]2)CC[C@H]1Cl", "enthalpy_above_the_lowest_of_these_ev": 0.000}

C14H13NO2 (±0.012 eV):

{"isomer": "COC(=O)/C=C(\\c1ccc(C#N)cc1)C1CC1", "enthalpy_above_the_lowest_of_these_ev": 0.058}
{"isomer": "COC(=O)/C=C(/c1ccc(C#N)cc1)C1CC1", "enthalpy_above_the_lowest_of_these_ev": 0.000}

C11H15N3O2 (±0.03 eV):

{"isomer": "O=[N+]([O-])c1nccc(CCCC2CCC2)n1", "enthalpy_above_the_lowest_of_these_ev": 5.114}
{"isomer": "C/N=C(\\Cc1ccc([N+](=O)[O-])cc1)N(C)C", "enthalpy_above_the_lowest_of_these_ev": 4.760}
{"isomer": "C=C(CCO)c1ncnc2c1C[C@H](OC)N2", "enthalpy_above_the_lowest_of_these_ev": 2.170}
{"isomer": "Nc1ccc([C@H](N)C(=O)NC[C@@H]2CO2)cc1", "enthalpy_above_the_lowest_of_these_ev": 2.121}
{"isomer": "O=C(O)[C@@H]1CC[C@@H](/C=C/n2cncn2)CC1", "enthalpy_above_the_lowest_of_these_ev": 1.461}
{"isomer": "CC(=O)NCC(=O)N(C)Cc1ccncc1", "enthalpy_above_the_lowest_of_these_ev": 0.918}
{"isomer": "CN(C)c1cccc(NC(=O)CC(N)=O)c1", "enthalpy_above_the_lowest_of_these_ev": 0.669}
{"isomer": "CC(=O)Nc1cccc(C(=O)NCCN)c1", "enthalpy_above_the_lowest_of_these_ev": 0.484}
{"isomer": "CC(=O)NCC(=O)Nc1cccc(CN)c1", "enthalpy_above_the_lowest_of_these_ev": 0.477}
{"isomer": "CC(=O)NCNc1cccc(NC(C)=O)c1", "enthalpy_above_the_lowest_of_these_ev": 0.449}
{"isomer": "NC(=O)[C@H](N)C(=O)NCCc1ccccc1", "enthalpy_above_the_lowest_of_these_ev": 0.071}
{"isomer": "NC(=O)CNC(=O)NCCc1ccccc1", "enthalpy_above_the_lowest_of_these_ev": 0.000}

C15H28N6O (±0.014 eV):

{"isomer": "CO[C@H]1CNC[C@@H]2[C@H](CN)CC[C@@H](CNc3cnc[nH]3)[C@@]12N", "enthalpy_above_the_lowest_of_these_ev": 0.483}
{"isomer": "CO[C@H]1CNC[C@H]2[C@H](CN)CC[C@@H](CNc3cnc[nH]3)[C@]21N", "enthalpy_above_the_lowest_of_these_ev": 0.227}
{"isomer": "CO[C@H]1CNC[C@@H]2[C@H](CN)CC[C@@H](CNc3cnc[nH]3)[C@]12N", "enthalpy_above_the_lowest_of_these_ev": 0.138}
{"isomer": "CO[C@H]1CNC[C@@H]2[C@@H](CN)CC[C@H](CNc3cnc[nH]3)[C@@]12N", "enthalpy_above_the_lowest_of_these_ev": 0.000}